Geometry, calculated (isolated molecules, Å, at the energy minimum)

O=C(O/C=N/O)[C@@H]1O[C@@H]2CCC[C@@H](C(F)F)CC[C@H]2O1, C12H17F2NO5

Rotational constants (GHz): 0.851, 0.127, 0.126

37
O=C(O/C=N/O)[C@@H]1O[C@@H]2CCC[C@@H](C(F)F)CC[C@H]2O1
O 1.2552 0.9991 -2.2765
O 2.3862 0.2740 -6.7342
H 2.1725 0.7860 -4.3880
O 0.0877 0.6149 -4.1810
C 0.2136 0.8326 -2.8444
H 2.1769 0.0295 -7.6378
H 1.1743 1.9678 2.6277
H 0.3428 -0.5551 -0.3788
H -2.4559 -1.4453 0.3260
H -1.7007 -0.3344 2.3789
C 0.1814 -1.4868 4.1074
C 1.2480 0.5673 -4.9038
O -1.3095 -0.5071 -1.6090
C -1.2361 -1.2718 2.0727
N 1.1243 0.2707 -6.1280
H 1.5756 -0.3288 1.2689
C 1.1075 -0.1384 2.2343
H 1.9323 -0.1320 2.9511
C -0.7352 -0.4045 -0.2966
H -1.9536 1.1038 0.6717
C -1.1665 0.7604 -2.1794
C -1.3917 -1.4617 0.5678
H -1.8060 -2.0613 2.5621
H -0.1950 2.8202 0.8911
H 1.1809 -1.5447 4.5381
H -0.4060 1.2911 2.8703
H 0.9783 1.7342 0.1693
H 0.6678 -2.2418 2.2326
C 0.4608 1.2574 2.2096
C 0.1958 -1.3262 2.6023
H -1.0137 -2.4420 0.2725
F -0.4615 -0.4422 4.7034
C -1.0242 1.0473 0.0983
F -0.4886 -2.6135 4.4713
O -1.2716 1.7026 -1.1609
C 0.0992 1.7723 0.8157
H -1.9454 0.9066 -2.9247

O=C(O/C=N/O)[C@@H]1O[C@H]2CCC[C@@H](C(F)F)CC[C@H]2O1, C12H17F2NO5

Rotational constants (GHz): 0.901, 0.122, 0.114

37
O=C(O/C=N/O)[C@@H]1O[C@H]2CCC[C@@H](C(F)F)CC[C@H]2O1
C -4.3207 2.5751 -2.0975
H -1.4199 -0.2107 0.1897
O -2.9548 0.3123 -1.7524
H 1.7173 -1.7443 4.1917
H 3.3025 -1.9616 -1.0954
N -4.8572 3.7114 -2.2501
H -0.1800 0.7038 2.1111
O -2.9554 2.5638 -2.0253
O -0.5389 1.5834 -0.3299
H -6.5453 4.4653 -2.4220
C 2.4193 -1.7055 -0.5107
C 0.4618 -1.3536 1.7832
H 1.7720 -2.5870 -0.5593
C 0.3441 0.1195 1.3569
H -0.1328 -1.5341 2.6808
H 0.0163 -1.9871 1.0139
C -0.4184 0.2113 0.0618
C -2.3667 1.3514 -1.8374
C 1.7478 -0.5231 -1.2280
H -0.5393 2.4611 -2.1672
H -0.2090 -1.4159 -1.3695
H 1.8427 -2.9482 2.0704
H 3.7954 -2.0489 1.1055
H 3.1802 -0.4233 1.0469
C 2.8901 -1.4687 0.9307
O -6.2480 3.5601 -2.3121
C 0.2289 -0.4354 -1.1753
H 1.9764 -0.5983 -2.2915
C 1.8875 -1.8560 2.0198
F 2.4864 -0.0689 3.4591
O -0.1820 0.4434 -2.2412
H -4.8374 1.6284 -2.0243
H 2.1786 0.4231 -0.8918
H 1.3203 0.5819 1.2342
C -0.8515 1.5335 -1.6922
F 3.6136 -1.9326 3.6340
C 2.3760 -1.4258 3.3833